Torsional energies, calculated (isolated molecules, the rest relaxed at each angle, atoms numbered as in the SMILES, hydrogens last, from a machine-learned potential, ±0.4 kJ/mol)

CC1(C=O)OCCO1:

C1-C2-C3-O4 angle (degrees): torsional energy (kJ/mol)
- 0: 0
- 60: 8
- 120: 3
- 180: 6
- 240: 3
- 300: 8

N=C=NCCl:

C2-N3-C4-Cl5 angle (degrees): torsional energy (kJ/mol)
- 0: 0
- 60: 4
- 120: 8
- 180: 12
- 240: 8
- 300: 4

N#Cc1ccc(-c2ccno2)cc1:

C5-C6-C7-C8 angle (degrees): torsional energy (kJ/mol)
- 0: 0
- 60: 10
- 120: 10
- 180: 0
- 240: 10
- 300: 10

C#CCCP:

C2-C3-C4-P5 angle (degrees): torsional energy (kJ/mol)
- 0: 18
- 60: 0
- 120: 13
- 180: 0
- 240: 13
- 300: 0